Bond dissociation enthalpies, computed (gas phase, 298.15 K, some bonds left out, ±1.9 kJ/mol)

NCNS(=O)(=O)CCO:

{"bond": "N-S", "radicals_formed": "[NH]CN + O=[S](=O)CCO", "bond_dissociation_enthalpy_kj_per_mol": 314.0}
{"bond": "C-S", "radicals_formed": "NCN[S](=O)=O + [CH2]CO", "bond_dissociation_enthalpy_kj_per_mol": 317.0}
{"bond": "C-N", "radicals_formed": "amino radical, [NH2] + [CH2]NS(=O)(=O)CCO", "bond_dissociation_enthalpy_kj_per_mol": 355.7}
{"bond": "C-N", "radicals_formed": "[CH2]N + [NH]S(=O)(=O)CCO", "bond_dissociation_enthalpy_kj_per_mol": 355.8}
{"bond": "C-H", "radicals_formed": "NCNS(=O)(=O)C[CH]O + hydrogen atom, [H]", "bond_dissociation_enthalpy_kj_per_mol": 382.8}
{"bond": "C-C", "radicals_formed": "[CH2]S(=O)(=O)NCN + [CH2]O", "bond_dissociation_enthalpy_kj_per_mol": 383.8}
{"bond": "C-H", "radicals_formed": "N[CH]NS(=O)(=O)CCO + hydrogen atom, [H]", "bond_dissociation_enthalpy_kj_per_mol": 385.4}
{"bond": "C-O", "radicals_formed": "[CH2]CS(=O)(=O)NCN + hydroxyl radical, [OH]", "bond_dissociation_enthalpy_kj_per_mol": 397.2}
{"bond": "C-H", "radicals_formed": "NCNS(=O)(=O)[CH]CO + hydrogen atom, [H]", "bond_dissociation_enthalpy_kj_per_mol": 419.8}
{"bond": "N-H", "radicals_formed": "NC[N]S(=O)(=O)CCO + hydrogen atom, [H]", "bond_dissociation_enthalpy_kj_per_mol": 425.2}
{"bond": "N-H", "radicals_formed": "[NH]CNS(=O)(=O)CCO + hydrogen atom, [H]", "bond_dissociation_enthalpy_kj_per_mol": 430.0}
{"bond": "O-H", "radicals_formed": "NCNS(=O)(=O)CC[O] + hydrogen atom, [H]", "bond_dissociation_enthalpy_kj_per_mol": 448.6}

COC1CCCC(C)N1:

{"bond": "C-O", "radicals_formed": "methyl radical, [CH3] + CC1CCCC([O])N1", "bond_dissociation_enthalpy_kj_per_mol": 352.7}
{"bond": "C-O", "radicals_formed": "methoxy radical, C[O] + CC1CCC[CH]N1", "bond_dissociation_enthalpy_kj_per_mol": 353.8}
{"bond": "C-C", "radicals_formed": "COC1CCC[CH]N1 + methyl radical, [CH3]", "bond_dissociation_enthalpy_kj_per_mol": 360.7}
{"bond": "C-H", "radicals_formed": "COC1CCC[C](C)N1 + hydrogen atom, [H]", "bond_dissociation_enthalpy_kj_per_mol": 385.5}
{"bond": "C-H", "radicals_formed": "CO[C]1CCCC(C)N1 + hydrogen atom, [H]", "bond_dissociation_enthalpy_kj_per_mol": 392.4}
{"bond": "C-H", "radicals_formed": "[CH2]OC1CCCC(C)N1 + hydrogen atom, [H]", "bond_dissociation_enthalpy_kj_per_mol": 398.7}
{"bond": "N-H", "radicals_formed": "COC1CCCC(C)[N]1 + hydrogen atom, [H]", "bond_dissociation_enthalpy_kj_per_mol": 401.9}
{"bond": "C-H", "radicals_formed": "COC1C[CH]CC(C)N1 + hydrogen atom, [H]", "bond_dissociation_enthalpy_kj_per_mol": 416.1}
{"bond": "C-H", "radicals_formed": "COC1CC[CH]C(C)N1 + hydrogen atom, [H]", "bond_dissociation_enthalpy_kj_per_mol": 420.6}
{"bond": "C-H", "radicals_formed": "COC1[CH]CCC(C)N1 + hydrogen atom, [H]", "bond_dissociation_enthalpy_kj_per_mol": 423.6}
{"bond": "C-H", "radicals_formed": "[CH2]C1CCCC(OC)N1 + hydrogen atom, [H]", "bond_dissociation_enthalpy_kj_per_mol": 427.2}

NC(=O)C1CCSC1:

{"bond": "C-C", "radicals_formed": "N[C]=O + [CH]1CCSC1", "bond_dissociation_enthalpy_kj_per_mol": 359.3}
{"bond": "C-H", "radicals_formed": "NC(=O)C1[CH]SCC1 + hydrogen atom, [H]", "bond_dissociation_enthalpy_kj_per_mol": 381.8}
{"bond": "C-H", "radicals_formed": "NC(=O)C1C[CH]SC1 + hydrogen atom, [H]", "bond_dissociation_enthalpy_kj_per_mol": 385.4}
{"bond": "C-H", "radicals_formed": "NC(=O)[C]1CCSC1 + hydrogen atom, [H]", "bond_dissociation_enthalpy_kj_per_mol": 387.2}
{"bond": "C-H", "radicals_formed": "NC(=O)C1[CH]CSC1 + hydrogen atom, [H]", "bond_dissociation_enthalpy_kj_per_mol": 410.5}
{"bond": "C-N", "radicals_formed": "amino radical, [NH2] + O=[C]C1CCSC1", "bond_dissociation_enthalpy_kj_per_mol": 417.2}
{"bond": "N-H", "radicals_formed": "[NH]C(=O)C1CCSC1 + hydrogen atom, [H]", "bond_dissociation_enthalpy_kj_per_mol": 474.5}

c1nc2c(o1)CCN2:

{"bond": "N-H", "radicals_formed": "c1nc2c(o1)CC[N]2 + hydrogen atom, [H]", "bond_dissociation_enthalpy_kj_per_mol": 336.8}
{"bond": "C-H", "radicals_formed": "[CH]1CNc2ncoc21 + hydrogen atom, [H]", "bond_dissociation_enthalpy_kj_per_mol": 337.2}
{"bond": "C-H", "radicals_formed": "[CH]1Cc2ocnc2N1 + hydrogen atom, [H]", "bond_dissociation_enthalpy_kj_per_mol": 383.6}

CN(C)CC=CCF:

{"bond": "C-N", "radicals_formed": "C[N]C + [CH2]C=CCF", "bond_dissociation_enthalpy_kj_per_mol": 273.4}
{"bond": "C-H", "radicals_formed": "CN(C)[CH]C=CCF + hydrogen atom, [H]", "bond_dissociation_enthalpy_kj_per_mol": 328.0}
{"bond": "C-N", "radicals_formed": "methyl radical, [CH3] + C[N]CC=CCF", "bond_dissociation_enthalpy_kj_per_mol": 330.4}
{"bond": "C-H", "radicals_formed": "CN(C)CC=C[CH]F + hydrogen atom, [H]", "bond_dissociation_enthalpy_kj_per_mol": 354.3}
{"bond": "C-H", "radicals_formed": "[CH2]N(C)CC=CCF + hydrogen atom, [H]", "bond_dissociation_enthalpy_kj_per_mol": 388.0}
{"bond": "C-C", "radicals_formed": "[CH2]N(C)C + [CH]=CCF", "bond_dissociation_enthalpy_kj_per_mol": 392.1}
{"bond": "C-F", "radicals_formed": "[CH2]C=CCN(C)C + fluorine atom, [F]", "bond_dissociation_enthalpy_kj_per_mol": 407.8}
{"bond": "C-C", "radicals_formed": "[CH]=CCN(C)C + [CH2]F", "bond_dissociation_enthalpy_kj_per_mol": 429.5}
{"bond": "C-H", "radicals_formed": "CN(C)C[C]=CCF + hydrogen atom, [H]", "bond_dissociation_enthalpy_kj_per_mol": 458.8}
{"bond": "C-H", "radicals_formed": "CN(C)CC=[C]CF + hydrogen atom, [H]", "bond_dissociation_enthalpy_kj_per_mol": 462.4}

O=CN1CCN(O)CC1:

{"bond": "N-O", "radicals_formed": "O=CN1CC[N]CC1 + hydroxyl radical, [OH]", "bond_dissociation_enthalpy_kj_per_mol": 265.5}
{"bond": "O-H", "radicals_formed": "[O]N1CCN(C=O)CC1 + hydrogen atom, [H]", "bond_dissociation_enthalpy_kj_per_mol": 317.2}
{"bond": "C-N", "radicals_formed": "formyl radical, [CH]=O + ON1CC[N]CC1", "bond_dissociation_enthalpy_kj_per_mol": 393.9}
{"bond": "C-H", "radicals_formed": "O=[C]N1CCN(O)CC1 + hydrogen atom, [H]", "bond_dissociation_enthalpy_kj_per_mol": 395.0}
{"bond": "C-H", "radicals_formed": "O=CN1[CH]CN(O)CC1 + hydrogen atom, [H]", "bond_dissociation_enthalpy_kj_per_mol": 399.2}
{"bond": "C-H", "radicals_formed": "O=CN1C[CH]N(O)CC1 + hydrogen atom, [H]", "bond_dissociation_enthalpy_kj_per_mol": 403.3}

C=CC(Cl)OC(C)=O:

{"bond": "C-Cl", "radicals_formed": "C=C[CH]OC(C)=O + chlorine atom, [Cl]", "bond_dissociation_enthalpy_kj_per_mol": 284.3}
{"bond": "C-O", "radicals_formed": "C=C[CH]Cl + CC([O])=O", "bond_dissociation_enthalpy_kj_per_mol": 303.9}
{"bond": "C-H", "radicals_formed": "C=C[C](Cl)OC(C)=O + hydrogen atom, [H]", "bond_dissociation_enthalpy_kj_per_mol": 363.5}
{"bond": "C-C", "radicals_formed": "C=CC(Cl)O[C]=O + methyl radical, [CH3]", "bond_dissociation_enthalpy_kj_per_mol": 399.8}
{"bond": "C-O", "radicals_formed": "C=CC([O])Cl + acetyl radical, C[C]=O", "bond_dissociation_enthalpy_kj_per_mol": 411.2}
{"bond": "C-H", "radicals_formed": "[CH2]C(=O)OC(Cl)C=C + hydrogen atom, [H]", "bond_dissociation_enthalpy_kj_per_mol": 412.4}
{"bond": "C-C", "radicals_formed": "vinyl radical, [CH]=C + CC(=O)O[CH]Cl", "bond_dissociation_enthalpy_kj_per_mol": 419.0}
{"bond": "C-H", "radicals_formed": "C=[C]C(Cl)OC(C)=O + hydrogen atom, [H]", "bond_dissociation_enthalpy_kj_per_mol": 460.0}
{"bond": "C-H", "radicals_formed": "[CH]=CC(Cl)OC(C)=O + hydrogen atom, [H]", "bond_dissociation_enthalpy_kj_per_mol": 468.5}

NCCCCCCF:

{"bond": "C-C", "radicals_formed": "[CH2]N + [CH2]CCCCF", "bond_dissociation_enthalpy_kj_per_mol": 340.8}
{"bond": "C-N", "radicals_formed": "amino radical, [NH2] + [CH2]CCCCCF", "bond_dissociation_enthalpy_kj_per_mol": 355.5}
{"bond": "C-C", "radicals_formed": "[CH2]CCN + [CH2]CCF", "bond_dissociation_enthalpy_kj_per_mol": 370.7}
{"bond": "C-C", "radicals_formed": "[CH2]CN + [CH2]CCCF", "bond_dissociation_enthalpy_kj_per_mol": 371.2}
{"bond": "C-C", "radicals_formed": "[CH2]CCCN + [CH2]CF", "bond_dissociation_enthalpy_kj_per_mol": 375.8}
{"bond": "C-C", "radicals_formed": "[CH2]CCCCN + [CH2]F", "bond_dissociation_enthalpy_kj_per_mol": 383.5}
{"bond": "C-H", "radicals_formed": "N[CH]CCCCCF + hydrogen atom, [H]", "bond_dissociation_enthalpy_kj_per_mol": 384.6}
{"bond": "C-H", "radicals_formed": "NCC[CH]CCCF + hydrogen atom, [H]", "bond_dissociation_enthalpy_kj_per_mol": 411.8}
{"bond": "C-H", "radicals_formed": "NCCC[CH]CCF + hydrogen atom, [H]", "bond_dissociation_enthalpy_kj_per_mol": 414.1}
{"bond": "N-H", "radicals_formed": "[NH]CCCCCCF + hydrogen atom, [H]", "bond_dissociation_enthalpy_kj_per_mol": 415.0}
{"bond": "C-H", "radicals_formed": "NCCCCC[CH]F + hydrogen atom, [H]", "bond_dissociation_enthalpy_kj_per_mol": 415.9}
{"bond": "C-H", "radicals_formed": "NC[CH]CCCCF + hydrogen atom, [H]", "bond_dissociation_enthalpy_kj_per_mol": 416.5}
{"bond": "C-H", "radicals_formed": "NCCCC[CH]CF + hydrogen atom, [H]", "bond_dissociation_enthalpy_kj_per_mol": 416.9}
{"bond": "C-F", "radicals_formed": "[CH2]CCCCCN + fluorine atom, [F]", "bond_dissociation_enthalpy_kj_per_mol": 473.8}